Bonds broken and formed (calculated, isolated molecules, 298.15 K, bond dissociation enthalpies in kcal/mol, ±0.5 kcal/mol):

CN(C)CC(O)O + N (ammonia) → CN(C)CN + OCO; broken C-C in CN(C)CC(O)O 84.5, N-H in N (ammonia) 107.2; formed C-N in CN(C)CN 80.3, C-H in OCO 98.3; ΔH 191.7 - 178.6 = 13.1 kcal/mol

CSCC(=O)OCC#N + C (methane) → CCC(=O)OCC#N + CS (methanethiol); broken C-S in CSCC(=O)OCC#N 68.3, C-H in C (methane) 104.7; formed C-C in CCC(=O)OCC#N 86.8, S-H in CS (methanethiol) 86.1; ΔH 173.0 - 172.9 = 0.1 kcal/mol